Conformers, calculated (isolated molecules, atoms numbered as in the SMILES, hydrogens last, ±0.1 kcal/mol)

**CC(=O)CCC(=O)N(C)COc1ccccc1**

| conformer | shape | relative energy (kcal/mol) |
| --- | --- | --- |
| 1 | C1-C2-C4-C5 149°; C2-C4-C5-C6 -65°; C4-C5-C6-O7 -8°; C5-C6-N8-C9 -5°; C6-N8-C10-O11 -126° | 0.00 |
| 2 | C1-C2-C4-C5 146°; C2-C4-C5-C6 -65°; C4-C5-C6-O7 -3°; C5-C6-N8-C9 179°; C6-N8-C10-O11 97° | 0.98 |
| 3 | C1-C2-C4-C5 -144°; C2-C4-C5-C6 66°; C4-C5-C6-O7 0°; C5-C6-N8-C9 171°; C6-N8-C10-O11 81° | 1.87 |
| 4 | C1-C2-C4-C5 -147°; C2-C4-C5-C6 66°; C4-C5-C6-O7 2°; C5-C6-N8-C9 -10°; C6-N8-C10-O11 97° | 2.16 |
| 5 | C1-C2-C4-C5 179°; C2-C4-C5-C6 -180°; C4-C5-C6-O7 1°; C5-C6-N8-C9 11°; C6-N8-C10-O11 -97° | 3.44 |

**Cl[C@@H]1CC[C@@H](c2ccccc2)C1**

| conformer | shape | relative energy (kcal/mol) |
| --- | --- | --- |
| 1 | C4-C5-C6-C7 51° | 0.00 |
| 2 | C4-C5-C6-C7 136° | 0.97 |
| 3 | C4-C5-C6-C7 69° | 1.00 |
| 4 | C4-C5-C6-C7 -13° | 1.84 |

**Cl[C@@H]1CC[C@H](c2ccccc2)C1**

| conformer | shape | relative energy (kcal/mol) |
| --- | --- | --- |
| 1 | C4-C5-C6-C7 115° | 0.00 |
| 2 | C4-C5-C6-C7 128° | 0.99 |
| 3 | C4-C5-C6-C7 49° | 1.69 |
| 4 | C4-C5-C6-C7 -170° | 1.75 |

**CO[C@@H]1C[C@@H]2C[C@@H](C)C[C@@H](SC)[C@@H]2C1**

| conformer | shape | relative energy (kcal/mol) |
| --- | --- | --- |
| 1 | C1-O2-C3-C4 -168°; C9-C10-S11-C12 -74°; C4 on C5 axial; C8 on C7 equatorial; S11 on C10 equatorial; C14 on C13 equatorial | 0.00 |
| 2 | C1-O2-C3-C4 -169°; C9-C10-S11-C12 62°; C4 on C5 axial; C8 on C7 equatorial; S11 on C10 equatorial; C14 on C13 equatorial | 0.46 |
| 3 | C1-O2-C3-C4 -73°; C9-C10-S11-C12 -75°; C4 on C5 axial; C8 on C7 equatorial; S11 on C10 equatorial; C14 on C13 equatorial | 0.47 |
| 4 | C1-O2-C3-C4 -73°; C9-C10-S11-C12 -114°; C4 on C5 axial; C8 on C7 equatorial; S11 on C10 equatorial; C14 on C13 equatorial | 0.94 |
| 5 | C1-O2-C3-C4 -73°; C9-C10-S11-C12 60°; C4 on C5 axial; C8 on C7 equatorial; S11 on C10 equatorial; C14 on C13 equatorial | 0.96 |

**CO[C@@H]1C[C@@H]2C[C@H](C)C[C@@H](SC)[C@@H]2C1**

| conformer | shape | relative energy (kcal/mol) |
| --- | --- | --- |
| 1 | C1-O2-C3-C4 -78°; C9-C10-S11-C12 -64°; C4 on C5 equatorial; C8 on C7 equatorial; S11 on C10 axial; C14 on C13 axial | 0.00 |
| 2 | C1-O2-C3-C4 -172°; C9-C10-S11-C12 -66°; C4 on C5 equatorial; C8 on C7 equatorial; S11 on C10 axial; C14 on C13 axial | 0.05 |
| 3 | C1-O2-C3-C4 -78°; C9-C10-S11-C12 -163°; C4 on C5 equatorial; C8 on C7 equatorial; S11 on C10 axial; C14 on C13 axial | 0.10 |
| 4 | C1-O2-C3-C4 -171°; C9-C10-S11-C12 -161°; C4 on C5 equatorial; C8 on C7 equatorial; S11 on C10 axial; C14 on C13 axial | 0.14 |

**COc1ccc(CC(=O)C(=O)CN(C)C)cc1**

| conformer | shape | relative energy (kcal/mol) |
| --- | --- | --- |
| 1 | C1-O2-C3-C4 -1°; C5-C6-C7-C8 68°; C6-C7-C8-O9 -119°; C7-C8-C10-O11 39°; C8-C10-C12-N13 63° | 0.00 |
| 2 | C1-O2-C3-C4 0°; C5-C6-C7-C8 -94°; C6-C7-C8-O9 -103°; C7-C8-C10-O11 22°; C8-C10-C12-N13 90° | 1.49 |
| 3 | C1-O2-C3-C4 -1°; C5-C6-C7-C8 101°; C6-C7-C8-O9 104°; C7-C8-C10-O11 -22°; C8-C10-C12-N13 179° | 1.59 |
| 4 | C1-O2-C3-C4 1°; C5-C6-C7-C8 -98°; C6-C7-C8-O9 -102°; C7-C8-C10-O11 22°; C8-C10-C12-N13 179° | 1.87 |
| 5 | C1-O2-C3-C4 180°; C5-C6-C7-C8 76°; C6-C7-C8-O9 -108°; C7-C8-C10-O11 28°; C8-C10-C12-N13 174° | 1.95 |